Calculated positions (Å) and forces (eV/Å, ±0.009), distorted molecules. Atoms in the order of the SMILES, hydrogens last

C=C[C@H](N)C(=O)NCC(=O)OC

Energy above the relaxed shape: 1.249 eV

24
positions, forces
C -1.550 3.254 2.404 -0.019 0.109 -0.001
C -1.598 2.400 1.385 0.009 -0.201 0.197
C -0.993 1.020 1.392 -0.478 0.367 -0.904
N -0.113 0.701 2.507 0.110 0.059 -0.391
C -0.381 0.795 -0.082 8.523 -5.178 16.835
O -0.852 1.069 -1.006 -6.859 4.055 -13.987
N 0.892 0.151 0.118 -0.994 0.924 -1.618
C 1.474 -0.388 -1.074 0.090 -0.164 0.327
C 0.871 -1.728 -1.451 0.127 0.039 -0.015
O 0.103 -2.358 -0.775 -0.062 -0.038 -0.027
O 1.332 -2.126 -2.643 -0.018 -0.094 -0.078
C 0.823 -3.392 -3.082 0.022 0.025 -0.018
H -2.005 4.230 2.328 0.015 0.039 0.005
H -1.064 3.009 3.340 -0.027 -0.009 -0.028
H -2.093 2.670 0.461 -0.047 0.060 0.009
H -1.812 0.294 1.406 -0.009 -0.013 0.012
H -0.652 0.478 3.332 -0.047 -0.003 -0.048
H 0.465 1.501 2.737 -0.004 -0.031 -0.033
H 1.118 -0.239 1.020 -0.428 0.090 -0.085
H 2.547 -0.516 -0.950 0.050 -0.023 -0.105
H 1.309 0.302 -1.899 0.056 0.005 -0.061
H 1.286 -3.574 -4.045 -0.009 -0.003 0.014
H 1.088 -4.170 -2.372 0.001 -0.009 0.001
H -0.258 -3.348 -3.176 -0.003 -0.005 -0.001

Bond to hydrogen, length, relaxed length, force on H away from its neighbour:
C1–H13 1.080 1.080 0.029
C1–H14 1.083 1.083 -0.034
C2–H15 1.082 1.082 0.029
C3–H16 1.095 1.095 0.016
N4–H17 1.010 1.010 -0.013
N4–H18 1.013 1.013 -0.034
N7–H19 1.008 1.008 -0.207
C8–H20 1.088 1.088 0.040
C8–H21 1.088 1.088 0.041
C12–H22 1.084 1.084 -0.016
C12–H23 1.086 1.086 0.007
C12–H24 1.086 1.086 0.003

C#CC/N=C\C=C\c1ccc(Cl)cc1

Energy above the relaxed shape: 0.497 eV

24
positions, forces
C 0.761 0.984 -3.861 0.028 0.003 0.026
C 1.683 1.210 -3.119 -0.011 0.007 -0.016
C 2.800 1.458 -2.206 0.007 -0.014 0.009
N 3.348 0.225 -1.627 -0.007 -0.003 0.008
C 2.623 -0.406 -0.783 -0.031 0.042 -0.035
C 1.285 -0.075 -0.310 0.068 -0.019 -0.016
C 0.664 -0.866 0.582 -0.031 0.015 0.007
C -0.671 -0.665 1.141 -0.126 0.644 -0.496
C -1.530 0.352 0.705 0.807 -0.538 0.024
C -2.782 0.519 1.271 -0.645 2.161 -1.610
C -3.275 -0.239 2.241 3.376 -5.165 2.731
Cl -4.756 -0.131 2.994 -1.335 0.486 0.323
C -2.369 -1.363 2.733 -1.160 2.150 -1.259
C -1.115 -1.518 2.156 -0.934 -0.071 0.588
H -0.044 0.781 -4.523 -0.013 -0.001 -0.011
H 2.479 2.149 -1.421 -0.002 0.002 0.001
H 3.603 1.947 -2.754 -0.006 -0.005 0.000
H 3.059 -1.311 -0.365 0.009 -0.024 0.012
H 0.799 0.808 -0.700 -0.005 0.005 0.000
H 1.195 -1.743 0.939 0.003 0.002 0.003
H -1.224 1.017 -0.090 -0.035 -0.015 0.035
H -3.443 1.303 0.933 0.157 0.279 -0.337
H -2.706 -2.023 3.518 -0.108 0.073 -0.007
H -0.468 -2.313 2.501 -0.009 -0.014 0.020

Bond to hydrogen, length, relaxed length, force on H away from its neighbour:
C1–H15 1.062 1.062 0.017
C3–H16 1.094 1.094 0.003
C3–H17 1.088 1.088 -0.007
C5–H18 1.088 1.088 0.028
C6–H19 1.081 1.081 0.006
C7–H20 1.086 1.086 0.001
C9–H21 1.081 1.081 -0.045
C10–H22 1.080 1.080 0.212
C13–H23 1.080 1.080 -0.016
C14–H24 1.082 1.082 0.011